## Computed tautomers (gas phase, 298.15 K, from a machine-learned potential, ±1.7 kJ/mol)

tautomer A: tautomer B | ΔH (A to B) (kJ/mol) | ΔG (A to B) (kJ/mol)
[C-]#[N+]CCC(=O)O: [C-]#[N+]CC=C(O)O | 105 | 105
NC=CCO: N=CCCO | -14 | -12
O=CCC(=S)CF: OC=CC(=S)CF | -25 | -22
O=CCC(=S)CF: O=CC=C(S)CF | -19 | -16
O=CCC(=S)CF: O=CCC(S)=CF | 1 | -1
O=CCC(=S)CF: OC=CC(S)=CF | 18 | 20
CC#CC(CS)CC=O: CC#CC(C=CO)CS | 41 | 40
CONC(=O)O: CON=C(O)O | 39 | 38
O=C(O)CC(=O)NCO: O=C(C=C(O)O)NCO | 35 | 39
O=C(O)CC(=O)NCO: O=C(O)CC(O)=NCO | 63 | 63
O=C(O)CC(=O)NCO: O=C(O)C=C(O)NCO | 36 | 38
O=C(O)CC(=O)NCO: OCN=C(O)C=C(O)O | 94 | 99
COCN(C)C(C)=O: C=C(O)N(C)COC | 97 | 100
NCCC(=NO)C1CC1: NCCC(N=O)C1CC1 | 74 | 74
CC=NC(=O)CC1CO1: CC=NC(O)=CC1CO1 | 36 | 40
NCC1CC(O)OC1=O: NCC1=C(O)OC(O)C1 | 101 | 98
CSc1cnccc1S: CSC1C=NC=CC1=S | 110 | 110
CSc1cnccc1S: CSc1c[nH]ccc1=S | 32 | 33
CSCC(=O)NCC=O: CSCC(O)=NC=CO | 81 | 82
CSCC(=O)NCC=O: CSCC(O)=NCC=O | 56 | 58
CSCC(=O)NCC=O: CSCC(=O)NC=CO | 14 | 17
CSCC(=O)NCC=O: CSC=C(O)NC=CO | 119 | 113